**Bonds broken and formed (computed, isolated molecules, 298.15 K, bond dissociation enthalpies in kcal/mol, from a machine-learned potential, ±0.6 kcal/mol)**

C[Si](C)(C)C(=O)Cc1ccncc1 + CCl -> CCc1ccncc1 + C[Si](C)(C)C(=O)Cl: ΔH -12.7 kcal/mol
  broken: C-C in C[Si](C)(C)C(=O)Cc1ccncc1 63.7, C-Cl in CCl 83.6
  formed: C-C in CCc1ccncc1 78.6, C-Cl in C[Si](C)(C)C(=O)Cl 81.4